# Calculated proton affinities (gas phase, 298.15 K, machine-learned potential, ±2 kJ/mol)

## O=C(O)CC1CC(=O)OC1=O

ion formed                atom  proton affinity (kJ/mol)
O=C(O)CC1CC(=O)OC1=[OH+]  O     831
O=C(O)CC1CC(=[OH+])OC1=O  O     815

## O=C1CC(B(O)O)C(=O)O1

ion formed                atom  proton affinity (kJ/mol)
O=C1OC(=[OH+])CC1B(O)O    O     800
O=C1CC(B(O)O)C(=[OH+])O1  O     800

## O=C1CC(C(=O)O)C(=O)O1

ion formed                 atom  proton affinity (kJ/mol)
O=C1CC(C(=O)O)C(=[OH+])O1  O     794
O=C1CC(C(O)=[OH+])C(=O)O1  O     782
O=C(O)C1CC(=[OH+])OC1=O    O     781